Calculated positions (Å) and forces (eV/Å, ±0.009), distorted molecules. Atoms in the order of the SMILES, hydrogens last

## O=C[C@H]1CC1=O

Energy above the relaxed shape: 0.110 eV

10
positions, forces
O 1.020 -1.701 0.614 -0.181 0.170 0.375
C -0.118 -1.296 0.744 0.665 -0.299 -1.316
C -0.521 0.067 0.298 0.623 -0.674 0.203
C 0.636 1.014 -0.125 -0.176 0.050 -0.632
C -0.290 0.485 -1.126 0.179 -0.633 -0.033
O -0.678 0.340 -2.246 0.215 0.273 0.367
H -0.899 -2.004 1.032 -0.317 0.156 0.353
H -1.389 0.441 0.774 -0.617 0.619 0.407
H 1.658 0.654 -0.090 -0.229 -0.374 0.040
H 0.540 2.043 0.119 -0.161 0.711 0.237

## COCOC(=S)CCC#N

Energy above the relaxed shape: 1.197 eV

19
positions, forces
C 0.027 1.098 2.599 -0.639 0.334 1.150
O 0.725 1.971 1.716 -1.590 -0.719 1.846
C 1.179 1.179 0.780 4.910 5.781 -5.932
O 0.257 0.894 -0.233 -1.703 -0.946 0.288
C 0.591 0.150 -1.273 0.242 -0.137 -0.008
S 2.107 -0.284 -1.702 -0.085 0.005 0.131
C -0.642 -0.320 -1.998 -0.018 0.141 -0.082
C -1.010 -1.745 -1.558 0.020 0.014 0.019
C -1.273 -1.821 -0.120 0.010 -0.009 -0.069
N -1.465 -1.853 1.019 -0.005 0.010 0.069
H -0.317 1.707 3.427 -0.106 -0.089 0.102
H -0.821 0.629 2.102 -0.018 0.024 0.000
H 0.698 0.319 2.968 -0.019 0.070 -0.001
H 1.852 0.417 0.975 0.536 -2.178 0.979
H 1.962 2.004 0.141 -1.539 -2.299 1.517
H -0.446 -0.334 -3.066 0.002 -0.006 -0.003
H -1.466 0.360 -1.785 0.005 -0.007 -0.004
H -1.897 -2.082 -2.091 0.000 0.006 -0.002
H -0.191 -2.423 -1.796 -0.001 0.003 -0.001